## Tautomers, calculated (gas phase, 298.15 K, machine-learned potential, ±0.02 eV)

tautomer A	tautomer B	ΔH (A to B) (eV)	ΔG (A to B) (eV)
CC(=O)Nc1oc(C(=N)O)cc1F	CC(=O)Nc1oc(C(N)=O)cc1F	-0.626	-0.651
CC(=O)N=C1OC(C(=N)O)=CC1F	CC(=O)Nc1oc(C(N)=O)cc1F	-0.894	-0.930
CC(=O)N=C1OC(=C(N)O)C=C1F	CC(=O)Nc1oc(C(N)=O)cc1F	-1.075	-1.111
CC(=O)N=C1OC(C(N)=O)C=C1F	CC(=O)Nc1oc(C(N)=O)cc1F	-0.224	-0.282